Effects of one substituent (computed, isolated molecules, 298.15 K, machine-learned potential, ±2 kJ/mol)

Bond dissociation enthalpy

| substituent | molecule | product | bond dissociation enthalpy (kJ/mol) |
| --- | --- | --- | --- |
| methylthio | COCCSC(=O)CSC | [CH2]COC + CSCC(=O)[S] | 308 |
| mercapto | COCCSC(=O)CS | [CH2]COC + O=C([S])CS | 316 |
| ethynyl | C#CCC(=O)SCCOC | C#CCC(=O)[S] + [CH2]COC | 320 |
| H | COCCSC(C)=O | [CH2]COC + CC(=O)[S] | 328 |
| propargyl | C#CCCC(=O)SCCOC | C#CCCC(=O)[S] + [CH2]COC | 328 |
| fluoromethyl | COCCSC(=O)CCF | [CH2]COC + O=C([S])CCF | 330 |
| formyl | COCCSC(=O)CC=O | [CH2]COC + O=CCC(=O)[S] | 333 |

| substituent | molecule | product | bond dissociation enthalpy (kJ/mol) |
| --- | --- | --- | --- |
| 2-furyl | CN(Cc1ccco1)[N+](=O)[O-] | C[N][N+](=O)[O-] + [CH2]c1ccco1 | 291 |
| 4-nitrophenyl | CN(Cc1ccc([N+](=O)[O-])cc1)[N+](=O)[O-] | C[N][N+](=O)[O-] + [CH2]c1ccc([N+](=O)[O-])cc1 | 298 |
| propynyl | CC#CCN(C)[N+](=O)[O-] | [CH2]C#CC + C[N][N+](=O)[O-] | 302 |
| isopropenyl | C=C(C)CN(C)[N+](=O)[O-] | [CH2]C(=C)C + C[N][N+](=O)[O-] | 303 |
| formyl | CN(CC=O)[N+](=O)[O-] | C[N][N+](=O)[O-] + [CH2]C=O | 321 |
| silyl | CN(C[SiH3])[N+](=O)[O-] | C[N][N+](=O)[O-] + [CH2][SiH3] | 330 |
| acetyl | CC(=O)CN(C)[N+](=O)[O-] | [CH2]C(C)=O + C[N][N+](=O)[O-] | 332 |
| mercapto | CN(CS)[N+](=O)[O-] | C[N][N+](=O)[O-] + [CH2]S | 335 |
| trimethylsilyl | CN(C[Si](C)(C)C)[N+](=O)[O-] | C[N][N+](=O)[O-] + [CH2][Si](C)(C)C | 338 |
| amino | CN(CN)[N+](=O)[O-] | C[N][N+](=O)[O-] + [CH2]N | 340 |
| carbamoyl | CN(CC(N)=O)[N+](=O)[O-] | C[N][N+](=O)[O-] + [CH2]C(N)=O | 341 |
| trifluoromethyl | CN(CC(F)(F)F)[N+](=O)[O-] | C[N][N+](=O)[O-] + [CH2]C(F)(F)F | 349 |
| methylsulfinyl | CN(CS(C)=O)[N+](=O)[O-] | C[N][N+](=O)[O-] + [CH2]S(C)=O | 351 |
| fluoromethyl | CN(CCF)[N+](=O)[O-] | C[N][N+](=O)[O-] + [CH2]CF | 358 |
| isopropyl | CC(C)CN(C)[N+](=O)[O-] | [CH2]C(C)C + C[N][N+](=O)[O-] | 359 |
| trifluoromethoxy | CN(COC(F)(F)F)[N+](=O)[O-] | C[N][N+](=O)[O-] + [CH2]OC(F)(F)F | 359 |
| acetoxy | CC(=O)OCN(C)[N+](=O)[O-] | [CH2]OC(C)=O + C[N][N+](=O)[O-] | 362 |
| methoxymethyl | COCCN(C)[N+](=O)[O-] | [CH2]COC + C[N][N+](=O)[O-] | 363 |
| 2-hydroxyethyl | CN(CCCO)[N+](=O)[O-] | C[N][N+](=O)[O-] + [CH2]CCO | 366 |
| fluoro | CN(CF)[N+](=O)[O-] | C[N][N+](=O)[O-] + [CH2]F | 374 |

Hydration of the carbonyl group with O

| substituent | molecule | product | reaction enthalpy (kJ/mol) |
| --- | --- | --- | --- |
| trifluoromethyl | N#CCC(=O)C(F)(F)F | N#CCC(O)(O)C(F)(F)F | -61 |
| H | N#CCC=O | N#CCC(O)O | -43 |
| cyanomethyl | N#CCC(=O)CC#N | N#CCC(O)(O)CC#N | -42 |
| benzyl | N#CCC(=O)Cc1ccccc1 | N#CCC(O)(O)Cc1ccccc1 | -34 |
| methyl | CC(=O)CC#N | CC(O)(O)CC#N | -32 |
| 4-cyanophenyl | N#CCC(=O)c1ccc(C#N)cc1 | N#CCC(O)(O)c1ccc(C#N)cc1 | -30 |
| trimethylsilyl | C[Si](C)(C)C(=O)CC#N | C[Si](C)(C)C(O)(O)CC#N | -30 |